## Computed dissociation curves (isolated molecules, molecules kept rigid in the shapes that they have in contact, zero with the same shapes far apart, machine-learned potential, ±0.4 kJ/mol)

### BCCl and Cc1ccccc1, B···C

{"distance_angstrom": 2.24, "energy_kj_per_mol": -15}
{"distance_angstrom": 2.44, "energy_kj_per_mol": -33}
{"distance_angstrom": 2.64, "energy_kj_per_mol": -37}
{"distance_angstrom": 2.84, "energy_kj_per_mol": -35}
{"distance_angstrom": 3.04, "energy_kj_per_mol": -30}
{"distance_angstrom": 3.34, "energy_kj_per_mol": -23}
{"distance_angstrom": 3.64, "energy_kj_per_mol": -17}
{"distance_angstrom": 4.14, "energy_kj_per_mol": -10}
{"distance_angstrom": 4.64, "energy_kj_per_mol": -6}
{"distance_angstrom": 5.64, "energy_kj_per_mol": -2}
{"distance_angstrom": 6.64, "energy_kj_per_mol": -1}
{"distance_angstrom": 8.64, "energy_kj_per_mol": 0}

### C[C@@H](F)CF and CBr, C···Br

{"distance_angstrom": 3.44, "energy_kj_per_mol": -7}
{"distance_angstrom": 3.64, "energy_kj_per_mol": -13}
{"distance_angstrom": 3.84, "energy_kj_per_mol": -15}
{"distance_angstrom": 4.04, "energy_kj_per_mol": -14}
{"distance_angstrom": 4.24, "energy_kj_per_mol": -12}
{"distance_angstrom": 4.54, "energy_kj_per_mol": -10}
{"distance_angstrom": 4.84, "energy_kj_per_mol": -7}
{"distance_angstrom": 5.34, "energy_kj_per_mol": -5}
{"distance_angstrom": 5.84, "energy_kj_per_mol": -3}
{"distance_angstrom": 6.84, "energy_kj_per_mol": -2}
{"distance_angstrom": 7.84, "energy_kj_per_mol": -1}
{"distance_angstrom": 9.84, "energy_kj_per_mol": 0}

### O/N=C/CS and CC(N)=O, H···O

{"distance_angstrom": 1.32, "energy_kj_per_mol": -15}
{"distance_angstrom": 1.52, "energy_kj_per_mol": -54}
{"distance_angstrom": 1.72, "energy_kj_per_mol": -62}
{"distance_angstrom": 1.92, "energy_kj_per_mol": -58}
{"distance_angstrom": 2.12, "energy_kj_per_mol": -50}
{"distance_angstrom": 2.42, "energy_kj_per_mol": -36}
{"distance_angstrom": 2.72, "energy_kj_per_mol": -26}
{"distance_angstrom": 3.22, "energy_kj_per_mol": -15}
{"distance_angstrom": 3.72, "energy_kj_per_mol": -9}
{"distance_angstrom": 4.72, "energy_kj_per_mol": -3}
{"distance_angstrom": 5.72, "energy_kj_per_mol": -2}
{"distance_angstrom": 7.72, "energy_kj_per_mol": -1}

### C/N=N/CSC and CC=O, S···C

{"distance_angstrom": 3.28, "energy_kj_per_mol": -17}
{"distance_angstrom": 3.48, "energy_kj_per_mol": -24}
{"distance_angstrom": 3.68, "energy_kj_per_mol": -25}
{"distance_angstrom": 3.88, "energy_kj_per_mol": -24}
{"distance_angstrom": 4.08, "energy_kj_per_mol": -22}
{"distance_angstrom": 4.38, "energy_kj_per_mol": -18}
{"distance_angstrom": 4.68, "energy_kj_per_mol": -15}
{"distance_angstrom": 5.18, "energy_kj_per_mol": -10}
{"distance_angstrom": 5.68, "energy_kj_per_mol": -7}
{"distance_angstrom": 6.68, "energy_kj_per_mol": -3}
{"distance_angstrom": 7.68, "energy_kj_per_mol": -2}
{"distance_angstrom": 9.68, "energy_kj_per_mol": -1}

### N/N=C/C(F)F and c1ccncc1, H···N

{"distance_angstrom": 1.70, "energy_kj_per_mol": -17}
{"distance_angstrom": 1.90, "energy_kj_per_mol": -29}
{"distance_angstrom": 2.10, "energy_kj_per_mol": -32}
{"distance_angstrom": 2.30, "energy_kj_per_mol": -31}
{"distance_angstrom": 2.50, "energy_kj_per_mol": -27}
{"distance_angstrom": 2.80, "energy_kj_per_mol": -22}
{"distance_angstrom": 3.10, "energy_kj_per_mol": -17}
{"distance_angstrom": 3.60, "energy_kj_per_mol": -11}
{"distance_angstrom": 4.10, "energy_kj_per_mol": -8}
{"distance_angstrom": 5.10, "energy_kj_per_mol": -4}
{"distance_angstrom": 6.10, "energy_kj_per_mol": -2}
{"distance_angstrom": 8.10, "energy_kj_per_mol": -1}

### C#CC#[N+][O-] and Cl, O···Cl

{"distance_angstrom": 2.84, "energy_kj_per_mol": -5}
{"distance_angstrom": 3.04, "energy_kj_per_mol": -15}
{"distance_angstrom": 3.24, "energy_kj_per_mol": -17}
{"distance_angstrom": 3.44, "energy_kj_per_mol": -16}
{"distance_angstrom": 3.64, "energy_kj_per_mol": -14}
{"distance_angstrom": 3.94, "energy_kj_per_mol": -10}
{"distance_angstrom": 4.24, "energy_kj_per_mol": -8}
{"distance_angstrom": 4.74, "energy_kj_per_mol": -5}
{"distance_angstrom": 5.24, "energy_kj_per_mol": -3}
{"distance_angstrom": 6.24, "energy_kj_per_mol": -1}
{"distance_angstrom": 7.24, "energy_kj_per_mol": -1}
{"distance_angstrom": 9.24, "energy_kj_per_mol": 0}